Computed bond dissociation enthalpy by substituent (isolated molecules, 298.15 K, ±2 kJ/mol):

| substituent | molecule | product | bond dissociation enthalpy (kJ/mol) |
| --- | --- | --- | --- |
| dimethylamino | CN(C)C1C=COC=C1 | CN(C)C1C=[C]OC=C1 + [H] | 470.7 |
| trimethylsilyl | C[Si](C)(C)C1C=COC=C1 | C[Si](C)(C)C1C=[C]OC=C1 + [H] | 472.6 |
| tert-butyl | CC(C)(C)C1C=COC=C1 | CC(C)(C)C1C=[C]OC=C1 + [H] | 472.8 |
| methoxy | COC1C=COC=C1 | COC1C=[C]OC=C1 + [H] | 473.5 |
| isopropyl | CC(C)C1C=COC=C1 | CC(C)C1C=[C]OC=C1 + [H] | 473.6 |
| isopropenyl | C=C(C)C1C=COC=C1 | C=C(C)C1C=[C]OC=C1 + [H] | 474.2 |
| ethyl | CCC1C=COC=C1 | CCC1C=[C]OC=C1 + [H] | 474.4 |
| benzyl | C1=CC(Cc2ccccc2)C=CO1 | [C]1=CC(Cc2ccccc2)C=CO1 + [H] | 474.6 |
| methoxymethyl | COCC1C=COC=C1 | COCC1C=[C]OC=C1 + [H] | 474.7 |
| hydroxy | OC1C=COC=C1 | OC1C=[C]OC=C1 + [H] | 474.7 |
| cyclopropyl | C1=CC(C2CC2)C=CO1 | [C]1=CC(C2CC2)C=CO1 + [H] | 474.7 |
| vinyl | C=CC1C=COC=C1 | C=CC1C=[C]OC=C1 + [H] | 474.7 |
| methyl | CC1C=COC=C1 | CC1C=[C]OC=C1 + [H] | 474.9 |
| 4-methylphenyl | Cc1ccc(C2C=COC=C2)cc1 | Cc1ccc(C2C=[C]OC=C2)cc1 + [H] | 474.9 |
| 2-hydroxyethyl | OCCC1C=COC=C1 | OCCC1C=[C]OC=C1 + [H] | 475.0 |
| allyl | C=CCC1C=COC=C1 | C=CCC1C=[C]OC=C1 + [H] | 475.0 |
| chloromethyl | ClCC1C=COC=C1 | ClCC1C=[C]OC=C1 + [H] | 475.1 |
| 2-furyl | C1=CC(c2ccco2)C=CO1 | [C]1=CC(c2ccco2)C=CO1 + [H] | 475.1 |
| acetamido | CC(=O)NC1C=COC=C1 | CC(=O)NC1C=[C]OC=C1 + [H] | 475.2 |
| carboxymethyl | O=C(O)CC1C=COC=C1 | O=C(O)CC1C=[C]OC=C1 + [H] | 475.2 |
| propargyl | C#CCC1C=COC=C1 | C#CCC1C=[C]OC=C1 + [H] | 475.2 |
| 4-chlorophenyl | Clc1ccc(C2C=COC=C2)cc1 | Clc1ccc(C2C=[C]OC=C2)cc1 + [H] | 475.5 |
| propynyl | CC#CC1C=COC=C1 | CC#CC1C=[C]OC=C1 + [H] | 475.5 |
| H | C1=COC=CC1 | [C]1=CCC=CO1 + [H] | 475.6 |
| phenoxy | C1=CC(Oc2ccccc2)C=CO1 | [C]1=CC(Oc2ccccc2)C=CO1 + [H] | 475.6 |
| 2-thienyl | C1=CC(c2cccs2)C=CO1 | [C]1=CC(c2cccs2)C=CO1 + [H] | 475.7 |
| 4-(trifluoromethyl)phenyl | FC(F)(F)c1ccc(C2C=COC=C2)cc1 | FC(F)(F)c1ccc(C2C=[C]OC=C2)cc1 + [H] | 475.8 |
| 4-cyanophenyl | N#Cc1ccc(C2C=COC=C2)cc1 | N#Cc1ccc(C2C=[C]OC=C2)cc1 + [H] | 476.0 |
| 4-nitrophenyl | O=[N+]([O-])c1ccc(C2C=COC=C2)cc1 | O=[N+]([O-])c1ccc(C2C=[C]OC=C2)cc1 + [H] | 476.1 |
| acetoxy | CC(=O)OC1C=COC=C1 | CC(=O)OC1C=[C]OC=C1 + [H] | 476.3 |
| cyanomethyl | N#CCC1C=COC=C1 | N#CCC1C=[C]OC=C1 + [H] | 476.3 |
| methoxycarbonyl | COC(=O)C1C=COC=C1 | COC(=O)C1C=[C]OC=C1 + [H] | 476.3 |
| fluoromethyl | FCC1C=COC=C1 | FCC1C=[C]OC=C1 + [H] | 476.5 |
| carboxy | O=C(O)C1C=COC=C1 | O=C(O)C1C=[C]OC=C1 + [H] | 476.7 |
| methylsulfinyl | CS(=O)C1C=COC=C1 | CS(=O)C1C=[C]OC=C1 + [H] | 476.7 |
| fluoro | FC1C=COC=C1 | FC1C=[C]OC=C1 + [H] | 476.9 |
| chloro | ClC1C=COC=C1 | ClC1C=[C]OC=C1 + [H] | 478.0 |
| methylsulfonyl | CS(=O)(=O)C1C=COC=C1 | CS(=O)(=O)C1C=[C]OC=C1 + [H] | 478.1 |
| trifluoromethoxy | FC(F)(F)OC1C=COC=C1 | FC(F)(F)OC1C=[C]OC=C1 + [H] | 478.3 |
| bromo | BrC1C=COC=C1 | BrC1C=[C]OC=C1 + [H] | 478.6 |